# Computed bond lengths and angles of CC(C)(C)CC[C@@H](Cl)CC#N (isolated molecules, atoms numbered as in the SMILES, hydrogens last)

bond     length (Å)
C1-C2    1.527
C2-C3    1.528
C2-C4    1.527
C2-C5    1.535
C5-C6    1.522
C6-C7    1.517
C7-Cl8   1.794
C7-C9    1.528
C9-C10   1.463
C10#N11  1.156

angle       value (degrees)
C1-C2-C3    109.6
C1-C2-C4    108.9
C1-C2-C5    111.0
C3-C2-C4    108.8
C3-C2-C5    110.8
C4-C2-C5    107.6
C2-C5-C6    115.5
C5-C6-C7    113.1
C6-C7-Cl8   110.7
C6-C7-C9    112.9
Cl8-C7-C9   106.9
C7-C9-C10   110.9
C9-C10-N11  178.2